Bond strengths, computed (gas phase, 298.15 K, ±0.5 kcal/mol):

CN(C)N1CCCC1=O

bond,radicals formed,bond dissociation enthalpy (kcal/mol)
C-N,methyl radical ([CH3]) + C[N]N1CCCC1=O,67.1
N-N,C[N]C + O=C1CCC[N]1,69.5
C-H,CN(C)N1[CH]CCC1=O + hydrogen atom ([H]),93.0
C-H,CN(C)N1CC[CH]C1=O + hydrogen atom ([H]),94.9
C-H,[CH2]N(C)N1CCCC1=O + hydrogen atom ([H]),95.7
C-H,CN(C)N1C[CH]CC1=O + hydrogen atom ([H]),98.0

C=C(C)C1C=C1C1CC1

bond,radicals formed,bond dissociation enthalpy (kcal/mol)
C-H,[CH2]C(=C)C1C=C1C1CC1 + hydrogen atom ([H]),90.6
C-H,C=C(C)[C]1C=C1C1CC1 + hydrogen atom ([H]),90.6
C-H,C=C(C)C1C=C1[C]1CC1 + hydrogen atom ([H]),98.8
C-C,C=[C]C1C=C1C1CC1 + methyl radical ([CH3]),100.0
C-C,C=[C]C + [CH]1C=C1C1CC1,100.7
C-H,C=C(C)C1[C]=C1C1CC1 + hydrogen atom ([H]),105.7
C-C,C=C(C)C1[C]=C1 + [CH]1CC1,109.6
C-H,C=C(C)C1C=C1C1[CH]C1 + hydrogen atom ([H]),110.0
C-H,[CH]=C(C)C1C=C1C1CC1 + hydrogen atom ([H]),112.3

CC=CCOP(=O)(O)O

bond,radicals formed,bond dissociation enthalpy (kcal/mol)
C-O,[CH2]C=CC + [O]P(=O)(O)O,78.2
C-H,CC=C[CH]OP(=O)(O)O + hydrogen atom ([H]),84.1
C-H,[CH2]C=CCOP(=O)(O)O + hydrogen atom ([H]),88.1
C-C,[CH]=CC + [CH2]OP(=O)(O)O,101.5
C-C,methyl radical ([CH3]) + [CH]=CCOP(=O)(O)O,103.1
C-H,C[C]=CCOP(=O)(O)O + hydrogen atom ([H]),108.8
C-H,CC=[C]COP(=O)(O)O + hydrogen atom ([H]),110.2
O-P,CC=CC[O] + O=[P](O)O,113.1
O-H,CC=CCOP([O])(=O)O + hydrogen atom ([H]),115.2
O-P,CC=CCO[P](=O)O + hydroxyl radical ([OH]),122.8

FCS

bond,radicals formed,bond dissociation enthalpy (kcal/mol)
C-S,[CH2]F + sulfanyl radical ([SH]),75.8
S-H,FC[S] + hydrogen atom ([H]),86.9
C-H,F[CH]S + hydrogen atom ([H]),96.8
C-F,fluorine atom ([F]) + [CH2]S,105.6

CC(C)(C)CC=CCS

bond,radicals formed,bond dissociation enthalpy (kcal/mol)
C-S,[CH2]C=CCC(C)(C)C + sulfanyl radical ([SH]),60.5
C-C,tert-butyl radical (C[C](C)C) + [CH2]C=CCS,72.1
C-H,CC(C)(C)CC=C[CH]S + hydrogen atom ([H]),82.4
S-H,CC(C)(C)CC=CC[S] + hydrogen atom ([H]),87.5
C-C,methyl radical ([CH3]) + C[C](C)CC=CCS,87.5
C-H,CC(C)(C)[CH]C=CCS + hydrogen atom ([H]),88.0
C-C,[CH]=CCC(C)(C)C + [CH2]S,95.5
C-C,[CH2]C(C)(C)C + [CH]=CCS,102.1
C-H,[CH2]C(C)(C)CC=CCS + hydrogen atom ([H]),102.1
C-H,CC(C)(C)C[C]=CCS + hydrogen atom ([H]),107.8
C-H,CC(C)(C)CC=[C]CS + hydrogen atom ([H]),108.4

CC(C)(C)CNCCO

bond,radicals formed,bond dissociation enthalpy (kcal/mol)
C-C,tert-butyl radical (C[C](C)C) + [CH2]NCCO,79.5
C-C,[CH2]NCC(C)(C)C + [CH2]O,81.0
C-N,[CH2]C(C)(C)C + [NH]CCO,83.4
C-N,CC(C)(C)C[NH] + [CH2]CO,84.0
C-C,methyl radical ([CH3]) + C[C](C)CNCCO,87.6
C-H,CC(C)(C)CN[CH]CO + hydrogen atom ([H]),92.7
C-H,CC(C)(C)[CH]NCCO + hydrogen atom ([H]),93.0
N-H,CC(C)(C)C[N]CCO + hydrogen atom ([H]),93.2
C-H,CC(C)(C)CNC[CH]O + hydrogen atom ([H]),93.9
C-O,[CH2]CNCC(C)(C)C + hydroxyl radical ([OH]),96.2
C-H,[CH2]C(C)(C)CNCCO + hydrogen atom ([H]),101.7
O-H,CC(C)(C)CNCC[O] + hydrogen atom ([H]),106.2